**Enthalpies of homolysis, calculated (isolated molecules, 298.15 K, ±0.4 kcal/mol)**

NC(CO)CC1CC1

| bond | radicals formed | enthalpy of homolysis (kcal/mol) |
| --- | --- | --- |
| C-H | NC(CO)CC1[CH]C1 + [H] | 108.7 |
| O-H | NC(C[O])CC1CC1 + [H] | 106.2 |
| C-H | NC(CO)C[C]1CC1 + [H] | 106.2 |
| N-H | [NH]C(CO)CC1CC1 + [H] | 100.5 |
| C-C | [CH2]C(N)CO + [CH]1CC1 | 98.5 |
| C-H | NC([CH]C1CC1)CO + [H] | 97.1 |
| C-O | [CH2]C(N)CC1CC1 + [OH] | 96.9 |
| C-H | NC([CH]O)CC1CC1 + [H] | 93.8 |
| C-H | N[C](CO)CC1CC1 + [H] | 92.6 |
| C-N | [NH2] + OC[CH]CC1CC1 | 88.7 |
| C-C | N[CH]CC1CC1 + [CH2]O | 81.8 |
| C-C | N[CH]CO + [CH2]C1CC1 | 81.4 |

COCC=C=CO

| bond | radicals formed | enthalpy of homolysis (kcal/mol) |
| --- | --- | --- |
| C-H | [CH2]OCC=C=CO + [H] | 96.5 |
| C-H | COCC=C=[C]O + [H] | 96.4 |
| C-H | COC[C]=C=CO + [H] | 86.0 |
| O-H | COCC=C=C[O] + [H] | 84.4 |
| C-O | [CH]=C=CCOC + [OH] | 84.1 |
| C-O | [CH3] + [O]CC=C=CO | 83.6 |
| C-H | CO[CH]C=C=CO + [H] | 81.8 |
| C-C | [CH2]OC + [CH]=C=CO | 72.6 |
| C-O | C[O] + [CH2]C=C=CO | 71.3 |

CSN1CCCC1

| bond | radicals formed | enthalpy of homolysis (kcal/mol) |
| --- | --- | --- |
| C-H | CSN1C[CH]CC1 + [H] | 96.5 |
| C-H | [CH2]SN1CCCC1 + [H] | 93.7 |
| C-H | CSN1[CH]CCC1 + [H] | 90.9 |
| N-S | C[S] + C1CC[N]C1 | 57.6 |
| C-S | [CH3] + [S]N1CCCC1 | 54.7 |

CS(=O)C1CCO1

| bond | radicals formed | enthalpy of homolysis (kcal/mol) |
| --- | --- | --- |
| C-H | CS(=O)C1[CH]CO1 + [H] | 102.0 |
| C-H | [CH2]S(=O)C1CCO1 + [H] | 101.2 |
| C-H | CS(=O)C1C[CH]O1 + [H] | 98.1 |
| C-H | CS(=O)[C]1CCO1 + [H] | 95.1 |
| C-S | [CH3] + O=[S]C1CCO1 | 56.0 |
| C-S | C[S]=O + [CH]1CCO1 | 52.3 |